Reaction energies, computed (isolated molecules, 298.15 K, ±0.03 eV)

| reaction | type | reaction enthalpy (eV) |
| --- | --- | --- |
| CC(=O)NN1CCC(CO)C1 → CC(=O)NN1CCC(C=O)C1 + hydrogen, [H][H] | loss of hydrogen from the alcohol | 0.816 |
| CC(=O)NN1CCC(CO)C1 + methane, C → ethane, CC + O=CNN1CCC(CO)C1 | exchange of groups with methane | 0.424 |